## Computed vibrations (isolated molecules, harmonic)

### C1CCC(CO[C@@H]2CCC[C@H]3CCC[C@@H]32)C1, C15H26O

Frequencies (harmonic, cm-1): 8, 24, 44, 53, 81, 108, 151, 189, 193, 253, 271, 287, 329, 355, 381, 416, 442, 455, 542, 556, 582, 616, 631, 717, 768, 797, 820, 848, 854, 868, 883, 893, 905, 916, 923, 925, 930, 942, 977, 996, 1012, 1028, 1033, 1042, 1052, 1064, 1076, 1087, 1102, 1123, 1135, 1143, 1147, 1187, 1197, 1203, 1215, 1225, 1240, 1241, 1260, 1261, 1277, 1281, 1288, 1304, 1315, 1324, 1326, 1327, 1334, 1341, 1346, 1348, 1356, 1363, 1370, 1377, 1390, 1394, 1411, 1413, 1438, 1486, 1489, 1492, 1494, 1497, 1499, 1500, 1502, 1515, 1521, 1523, 2962, 2973, 2988, 2999, 3003, 3015, 3024, 3029, 3032, 3032, 3032, 3040, 3048, 3054, 3065, 3065, 3066, 3077, 3082, 3086, 3096, 3098, 3098, 3101, 3108, 3116
Zero-point energy: 10.609 eV
Entropy at 298.15 K (vibrations below 60 cm^-1 counted as 60): 521.8 J/(mol K)
Rotational constants (GHz): 0.998, 0.266, 0.247

### C1CCC(CO[C@@H]2CCC[C@H]3CCC[C@H]32)C1, C15H26O

Frequencies (harmonic, cm-1): 15, 42, 47, 71, 90, 106, 158, 172, 206, 262, 269, 280, 337, 351, 394, 433, 443, 476, 535, 575, 586, 617, 669, 685, 782, 789, 820, 851, 853, 870, 874, 886, 908, 912, 919, 926, 929, 950, 985, 998, 1003, 1026, 1037, 1040, 1054, 1064, 1070, 1081, 1095, 1107, 1134, 1145, 1164, 1178, 1187, 1203, 1206, 1220, 1242, 1243, 1258, 1261, 1276, 1279, 1290, 1304, 1316, 1320, 1326, 1332, 1336, 1341, 1345, 1352, 1358, 1363, 1375, 1378, 1385, 1391, 1401, 1413, 1435, 1487, 1488, 1492, 1493, 1495, 1496, 1501, 1507, 1515, 1521, 1523, 2945, 2974, 3014, 3016, 3024, 3027, 3030, 3032, 3038, 3042, 3047, 3050, 3051, 3054, 3056, 3063, 3066, 3079, 3084, 3086, 3091, 3094, 3101, 3103, 3110, 3113
Zero-point energy: 10.620 eV
Entropy at 298.15 K (vibrations below 60 cm^-1 counted as 60): 517.8 J/(mol K)
Rotational constants (GHz): 1.005, 0.303, 0.262

### C1CCC(CO[C@@H]2CCCC[C@@H]3CCCC[C@@H]32)C1, C17H30O

Frequencies (harmonic, cm-1): 30, 43, 53, 70, 111, 133, 151, 171, 211, 245, 268, 275, 288, 304, 307, 336, 357, 389, 402, 443, 456, 506, 524, 562, 599, 620, 636, 695, 767, 784, 802, 810, 850, 853, 860, 870, 872, 889, 914, 926, 927, 934, 950, 962, 985, 989, 998, 1011, 1025, 1037, 1040, 1059, 1069, 1073, 1089, 1107, 1118, 1127, 1142, 1153, 1159, 1172, 1187, 1197, 1203, 1228, 1241, 1243, 1260, 1272, 1278, 1281, 1295, 1297, 1316, 1322, 1326, 1338, 1342, 1349, 1352, 1356, 1358, 1367, 1371, 1380, 1384, 1384, 1387, 1390, 1400, 1406, 1410, 1420, 1433, 1480, 1484, 1488, 1489, 1492, 1493, 1494, 1495, 1499, 1503, 1507, 1515, 1523, 2957, 2968, 2991, 3004, 3007, 3010, 3013, 3018, 3021, 3025, 3030, 3031, 3033, 3039, 3040, 3047, 3049, 3054, 3057, 3062, 3068, 3068, 3074, 3074, 3087, 3089, 3093, 3095, 3102, 3109
Zero-point energy: 12.216 eV
Entropy at 298.15 K (vibrations below 60 cm^-1 counted as 60): 542.8 J/(mol K)
Rotational constants (GHz): 0.577, 0.319, 0.261

### C1CC[C@@H](CO[C@@H]2CCCOC2)OC1, C11H20O3

Frequencies (harmonic, cm-1): 20, 38, 57, 98, 123, 160, 187, 228, 246, 282, 298, 332, 379, 429, 452, 457, 500, 526, 537, 593, 664, 780, 824, 843, 872, 882, 904, 916, 923, 933, 968, 987, 1010, 1018, 1058, 1070, 1073, 1097, 1138, 1143, 1150, 1159, 1163, 1172, 1191, 1208, 1213, 1239, 1262, 1269, 1282, 1291, 1307, 1323, 1334, 1343, 1352, 1360, 1369, 1375, 1388, 1392, 1402, 1408, 1417, 1425, 1452, 1480, 1488, 1491, 1499, 1504, 1508, 1511, 1520, 1525, 2970, 2974, 2979, 2990, 3001, 3010, 3023, 3030, 3038, 3046, 3048, 3059, 3083, 3090, 3093, 3102, 3107, 3110, 3112, 3118
Zero-point energy: 8.357 eV
Entropy at 298.15 K (vibrations below 60 cm^-1 counted as 60): 484.3 J/(mol K)
Rotational constants (GHz): 2.102, 0.250, 0.246

### C1CC[C@@H](CO[C@@H]2CCOC2)NC1, C10H19NO2

Frequencies (harmonic, cm-1): 28, 35, 51, 85, 158, 181, 234, 256, 265, 274, 341, 429, 437, 465, 499, 510, 587, 643, 721, 800, 830, 847, 858, 877, 895, 921, 944, 946, 956, 996, 998, 1019, 1025, 1077, 1092, 1111, 1118, 1137, 1142, 1155, 1169, 1176, 1184, 1216, 1241, 1249, 1266, 1276, 1298, 1302, 1311, 1325, 1332, 1357, 1367, 1371, 1377, 1388, 1392, 1406, 1420, 1445, 1477, 1478, 1488, 1496, 1499, 1510, 1511, 1513, 1526, 2919, 2933, 2990, 3008, 3021, 3028, 3033, 3033, 3037, 3039, 3070, 3076, 3081, 3084, 3091, 3120, 3125, 3131, 3534
Zero-point energy: 7.914 eV
Entropy at 298.15 K (vibrations below 60 cm^-1 counted as 60): 464.8 J/(mol K)
Rotational constants (GHz): 2.297, 0.316, 0.294